# Bonds broken and formed (calculated, gas phase, 298.15 K, bond dissociation enthalpies in kJ/mol, ±2 kJ/mol)

FC(F)(F)N1CCCCC1 + OO → OC(F)(F)F + ON1CCCCC1: ΔH -128 kJ/mol
  broken: C-N in FC(F)(F)N1CCCCC1 408, O-O in OO 210
  formed: C-O in OC(F)(F)F 480, N-O in ON1CCCCC1 266

FC1CCN(C(F)(F)F)CC1 + OO → ON1CCC(F)CC1 + OC(F)(F)F: ΔH -125 kJ/mol
  broken: N-C in FC1CCN(C(F)(F)F)CC1 407, O-O in OO 210
  formed: N-O in ON1CCC(F)CC1 262, C-O in OC(F)(F)F 480